Electron affinities of radicals (computed, gas phase, 298.15 K, ±0.5 kcal/mol)

| radical | anion | electron affinity (kcal/mol) |
| --- | --- | --- |
| CC1CC[C](C#N)C1 | CC1CC[C-](C#N)C1 | 26.0 |
| CC1CC[C](C(=O)O)C1 | CC1CC[C-](C(=O)O)C1 | 33.3 |
| CC1CCC(C([O])=O)C1 | CC1CCC(C(=O)[O-])C1 | 77.7 |
| CC1CC[C](C=O)C1 | CC1CC[C-](C=O)C1 | 34.2 |
| CC1CCC([NH])C1 | CC1CCC([NH-])C1 | 20.0 |